## Proton affinities, computed (gas phase, 298.15 K, ±2 kJ/mol)

### COc1ccc(C(O)C=CC(=O)F)cc1

ion formed: atom; proton affinity (kJ/mol)
- COc1ccc(C([OH2+])C=CC(=O)F)cc1: O; 846
- C[OH+]c1ccc(C(O)C=CC(=O)F)cc1: O; 779

### O=C(O)C1=CCCC1

- OC(=[OH+])C1=CCCC1: O; 836

### N#Cc1cc([SiH3])no1

- N#Cc1cc([SiH3])[nH+]o1: N; 815
- [NH+]#Cc1cc([SiH3])no1: N; 756

### C=Cc1cc(CN)on1

- C=Cc1cc(CN)o[nH+]1: N; 898
- C=Cc1cc(C[NH3+])on1: N; 890

### O=CC(F)CO

- OCC(F)C=[OH+]: O; 784
- O=CC(F)C[OH2+]: O; 780

### Nc1noc(CC=NO)c1Cl

- Nc1[nH+]oc(CC=NO)c1Cl: N; 894
- Nc1noc(CC=[NH+]O)c1Cl: N; 858
- [NH3+]c1noc(CC=NO)c1Cl: N; 825
- Nc1noc(CC=N[OH2+])c1Cl: O; 791

### CC(=O)C(O)C=Cc1ccccc1

- CC(=[OH+])C(O)C=Cc1ccccc1: O; 855
- CC(=O)C([OH2+])C=Cc1ccccc1: O; 836